Isomers of C8H11NO (calculated, gas phase, 298.15 K, ±0.8 kJ/mol)

| isomer | enthalpy above the lowest of these (kJ/mol) |
| --- | --- |
| C#CC/C(=N\CC=C)OC | 0 |
| C#CC/C(=N/CC=C)OC | 18 |